Computed enthalpies of isomers (gas phase, 298.15 K)

C4H4N4OS (±0.009 eV):

| isomer | ΔH relative to the lowest isomer listed (eV) |
| --- | --- |
| C=C(/C=N/O)c1nnns1 | 0.000 |
| C=C(/C=N\O)c1nnns1 | 0.221 |

C12H13NO2S (±0.03 eV):

| isomer | ΔH relative to the lowest isomer listed (eV) |
| --- | --- |
| CSC[C@@H](OC(C)=O)c1ccc(C#N)cc1 | 0.000 |
| O=[N+]([O-])c1ccc(CC(=S)C2CCC2)cc1 | 3.947 |

C12H15NO (±0.01 eV):

| isomer | ΔH relative to the lowest isomer listed (eV) |
| --- | --- |
| C=CO[C@@H](/C=C/c1ccncc1)CC | 0.000 |
| C=CO[C@@H](/C=C\c1ccncc1)CC | 0.054 |

C9H12F2S (±0.01 eV):

| isomer | ΔH relative to the lowest isomer listed (eV) |
| --- | --- |
| C=CC[C@@H](C=C)S/C=C\C(F)F | 0.000 |
| C=CC[C@@H](C=C)S/C=C/C(F)F | 0.012 |

C5H11BNO4P (±0.01 eV):

| isomer | ΔH relative to the lowest isomer listed (eV) |
| --- | --- |
| CP(C)CC(=O)O/N=C/B(O)O | 0.000 |
| CP(C)CC(=O)O/N=C\B(O)O | 0.057 |

C16H27N3O2Si (±0.014 eV):

| isomer | ΔH relative to the lowest isomer listed (eV) |
| --- | --- |
| C[Si](C)(C)c1cc(CO[C@@]23CCC[C@H]2C[C@H](O)CC3)nnn1 | 0.000 |
| C[Si](C)(C)c1cc(CO[C@@]23CCC[C@H]2C[C@@H](O)CC3)nnn1 | 0.009 |
| C[Si](C)(C)c1cc(CO[C@@]23CCC[C@@H]2C[C@H](O)CC3)nnn1 | 0.042 |
| C[Si](C)(C)c1cc(CO[C@@]23CCC[C@@H]2C[C@@H](O)CC3)nnn1 | 0.080 |

C15H14 (±0.011 eV):

| isomer | ΔH relative to the lowest isomer listed (eV) |
| --- | --- |
| C#C/C=C/C=C/C=C/Cc1ccccc1 | 0.000 |
| C#C/C=C/C=C\C=C\Cc1ccccc1 | 0.054 |
| C#C/C=C/C=C/C=C\Cc1ccccc1 | 0.057 |
| C#C/C=C/C=C\C=C/Cc1ccccc1 | 0.128 |

C10H12O2 (±0.01 eV):

| isomer | ΔH relative to the lowest isomer listed (eV) |
| --- | --- |
| C#C[C@@H]1CCC=C[C@H]1OC(C)=O | 0.000 |
| C#C[C@@H]1CCC=C[C@@H]1OC(C)=O | 0.010 |